Calculated enthalpies of isomers (gas phase, 298.15 K, ±0.2 kcal/mol):

C6H12N2O2

isomer	ΔH relative to the lowest isomer listed (kcal/mol)
CN(C)COC(=O)/C=C\N	0.0
CN(C)COC(=O)/C=C/N	4.0

C7H13NO2

isomer	ΔH relative to the lowest isomer listed (kcal/mol)
CC/C(=N\CC(C)=O)OC	0.0
CC/C(=N/CC(C)=O)OC	3.5

C6H10O2S

isomer	ΔH relative to the lowest isomer listed (kcal/mol)
O=C(O)[C@@H]1CC[C@H](S)C1	0.0
O=C(O)[C@@H]1CC[C@@H](S)C1	0.2

C8H14O2

isomer	ΔH relative to the lowest isomer listed (kcal/mol)
CC(=O)C[C@@H]1C[C@H]1CCO	0.0
CC(=O)C[C@@H]1C[C@@H]1CCO	2.6